## Bond strengths, computed (isolated molecules, 298.15 K, some bonds left out, ±1.8 kJ/mol)

### CN=CCOC

bond  radicals formed                    bond dissociation enthalpy (kJ/mol)
C-N   methyl radical, [CH3] + COCC=[N]   311
C-C   [CH]=NC + [CH2]OC                  356
C-O   [CH2]C=NC + methoxy radical, C[O]  305
C-O   CN=CC[O] + methyl radical, [CH3]   349
C-H   [CH2]N=CCOC + hydrogen atom, [H]   372
C-H   CN=[C]COC + hydrogen atom, [H]     406
C-H   CN=C[CH]OC + hydrogen atom, [H]    345
C-H   [CH2]OCC=NC + hydrogen atom, [H]   403

### CN=CCl

bond  radicals formed                  bond dissociation enthalpy (kJ/mol)
C-N   methyl radical, [CH3] + [N]=CCl  335
C-Cl  [CH]=NC + chlorine atom, [Cl]    362
C-H   [CH2]N=CCl + hydrogen atom, [H]  371
C-H   CN=[C]Cl + hydrogen atom, [H]    417

### CN=COC(C)=O

bond  radicals formed                       bond dissociation enthalpy (kJ/mol)
C-N   methyl radical, [CH3] + CC(=O)OC=[N]  337
C-O   [CH]=NC + CC([O])=O                   384
C-O   CN=C[O] + acetyl radical, C[C]=O      345
C-C   CN=CO[C]=O + methyl radical, [CH3]    395
C-H   [CH2]N=COC(C)=O + hydrogen atom, [H]  373
C-H   CN=[C]OC(C)=O + hydrogen atom, [H]    428
C-H   [CH2]C(=O)OC=NC + hydrogen atom, [H]  411

### CN=COC(F)(F)F

bond  radicals formed                         bond dissociation enthalpy (kJ/mol)
C-N   methyl radical, [CH3] + [N]=COC(F)(F)F  346
C-O   [CH]=NC + [O]C(F)(F)F                   426
C-O   CN=C[O] + F[C](F)F                      365
C-F   CN=CO[C](F)F + fluorine atom, [F]       531
C-H   [CH2]N=COC(F)(F)F + hydrogen atom, [H]  375
C-H   CN=[C]OC(F)(F)F + hydrogen atom, [H]    424

### CN=CS(C)=O

bond  radicals formed                      bond dissociation enthalpy (kJ/mol)
C-S   [CH]=NC + C[S]=O                     207
C-S   CN=C[S]=O + methyl radical, [CH3]    214
C-H   [CH2]N=CS(C)=O + hydrogen atom, [H]  368
C-H   CN=[C]S(C)=O + hydrogen atom, [H]    397
C-H   [CH2]S(=O)C=NC + hydrogen atom, [H]  425

### CN=CSC

bond  radicals formed                  bond dissociation enthalpy (kJ/mol)
C-N   methyl radical, [CH3] + CSC=[N]  315
C-S   [CH]=NC + C[S]                   322
C-H   [CH2]N=CSC + hydrogen atom, [H]  367
C-H   CN=[C]SC + hydrogen atom, [H]    401
C-H   [CH2]SC=NC + hydrogen atom, [H]  398

### CN=C[SiH3]

bond  radicals formed                      bond dissociation enthalpy (kJ/mol)
C-N   methyl radical, [CH3] + [N]=C[SiH3]  278
C-Si  [CH]=NC + [SiH3]                     328
C-H   [CH2]N=C[SiH3] + hydrogen atom, [H]  355
C-H   CN=[C][SiH3] + hydrogen atom, [H]    363
Si-H  CN=C[SiH2] + hydrogen atom, [H]      367

### CN=C[Si](C)(C)C

bond  radicals formed                           bond dissociation enthalpy (kJ/mol)
C-N   methyl radical, [CH3] + C[Si](C)(C)C=[N]  280
C-Si  [CH]=NC + C[Si](C)C                       359
C-Si  CN=C[Si](C)C + methyl radical, [CH3]      379
C-H   [CH2]N=C[Si](C)(C)C + hydrogen atom, [H]  364
C-H   CN=[C][Si](C)(C)C + hydrogen atom, [H]    370
C-H   [CH2][Si](C)(C)C=NC + hydrogen atom, [H]  424